Conformers (computed, isolated molecules, atoms numbered as in the SMILES, hydrogens last, machine-learned potential, ±0.004 eV)

O=S(=O)(CC#CO[C@H]1CCN[C@H]2OCC[C@@H]21)c1ccnnn1:

{"conformer": "1", "shape": "O1-S2-C4-C5 -165°; C6-O7-C8-C9 -72°; O1-S2-C17-C18 -105°; O7 on C8 equatorial; O13 on C12 equatorial; C15 on C16 equatorial", "energy_above_the_lowest_ev": 0.000}
{"conformer": "2", "shape": "O1-S2-C4-C5 52°; C6-O7-C8-C9 163°; O1-S2-C17-C18 24°; O7 on C8 equatorial; O13 on C12 equatorial; C15 on C16 equatorial", "energy_above_the_lowest_ev": 0.030}
{"conformer": "3", "shape": "O1-S2-C4-C5 168°; C6-O7-C8-C9 62°; O1-S2-C17-C18 113°; O7 on C8 equatorial; O13 on C12 equatorial; C15 on C16 equatorial", "energy_above_the_lowest_ev": 0.044}
{"conformer": "4", "shape": "O1-S2-C4-C5 -161°; C6-O7-C8-C9 67°; O1-S2-C17-C18 -111°; O7 on C8 equatorial; O13 on C12 equatorial; C15 on C16 equatorial", "energy_above_the_lowest_ev": 0.069}
{"conformer": "5", "shape": "O1-S2-C4-C5 -166°; C6-O7-C8-C9 -60°; O1-S2-C17-C18 -117°; O7 on C8 equatorial; O13 on C12 equatorial; C15 on C16 equatorial", "energy_above_the_lowest_ev": 0.073}

O=S(=O)(CC#CO[C@H]1CCN[C@@H]2OCC[C@@H]12)c1ccnnn1:

{"conformer": "1", "shape": "O1-S2-C4-C5 -178°; C6-O7-C8-C9 -69°; O1-S2-C17-C18 109°; O7 on C8 axial; O13 on C12 equatorial; C15 on C16 equatorial", "energy_above_the_lowest_ev": 0.000}
{"conformer": "2", "shape": "O1-S2-C4-C5 -171°; C6-O7-C8-C9 152°; O1-S2-C17-C18 -112°; O7 on C8 axial; O13 on C12 equatorial; C15 on C16 equatorial", "energy_above_the_lowest_ev": 0.005}
{"conformer": "3", "shape": "O1-S2-C4-C5 -173°; C6-O7-C8-C9 60°; O1-S2-C17-C18 -111°; O7 on C8 axial; O13 on C12 equatorial; C15 on C16 equatorial", "energy_above_the_lowest_ev": 0.021}
{"conformer": "4", "shape": "O1-S2-C4-C5 51°; C6-O7-C8-C9 55°; O1-S2-C17-C18 17°; O7 on C8 axial; O13 on C12 equatorial; C15 on C16 equatorial", "energy_above_the_lowest_ev": 0.049}
{"conformer": "5", "shape": "O1-S2-C4-C5 -55°; C6-O7-C8-C9 69°; O1-S2-C17-C18 -23°; O7 on C8 axial; O13 on C12 equatorial; C15 on C16 equatorial", "energy_above_the_lowest_ev": 0.053}

O=S(=O)(CC#Cc1ccccc1Cl)CO[C@]12CCC[C@@H]1CC2:

{"conformer": "1", "shape": "O1-S2-C4-C5 170°; O1-S2-C14-O15 -61°; S2-C14-O15-C16 127°; C14-O15-C16-C17 -80°", "energy_above_the_lowest_ev": 0.000}
{"conformer": "2", "shape": "O1-S2-C4-C5 58°; O1-S2-C14-O15 -167°; S2-C14-O15-C16 -132°; C14-O15-C16-C17 -79°", "energy_above_the_lowest_ev": 0.012}
{"conformer": "3", "shape": "O1-S2-C4-C5 -164°; O1-S2-C14-O15 65°; S2-C14-O15-C16 -167°; C14-O15-C16-C17 -75°", "energy_above_the_lowest_ev": 0.032}
{"conformer": "4", "shape": "O1-S2-C4-C5 53°; O1-S2-C14-O15 -172°; S2-C14-O15-C16 163°; C14-O15-C16-C17 -82°", "energy_above_the_lowest_ev": 0.033}

O=S(=O)(CC#Cc1ncc[nH]1)[C@H]1CCCO[C@@]1(Cl)C(F)F:

{"conformer": "1", "shape": "O1-S2-C4-C5 -56°; O1-S2-C12-C13 -160°; O16-C17-C19-F20 176°; S2 on C12 axial; Cl18 on C17 axial; C19 on C17 equatorial", "energy_above_the_lowest_ev": 0.000}
{"conformer": "2", "shape": "O1-S2-C4-C5 63°; O1-S2-C12-C13 27°; O16-C17-C19-F20 175°; S2 on C12 axial; Cl18 on C17 axial; C19 on C17 equatorial", "energy_above_the_lowest_ev": 0.057}
{"conformer": "3", "shape": "O1-S2-C4-C5 59°; O1-S2-C12-C13 -110°; O16-C17-C19-F20 175°; S2 on C12 axial; Cl18 on C17 axial; C19 on C17 equatorial", "energy_above_the_lowest_ev": 0.132}
{"conformer": "4", "shape": "O1-S2-C4-C5 61°; O1-S2-C12-C13 -173°; O16-C17-C19-F20 -69°; S2 on C12 axial; Cl18 on C17 axial; C19 on C17 equatorial; hydrogen bond N11-H···O16 2.16 Å", "energy_above_the_lowest_ev": 0.160}

O=S(=O)(CC(F)F)c1ccncc1:

{"conformer": "1", "shape": "O1-S2-C4-C5 -169°; S2-C4-C5-F6 -69°; O1-S2-C8-C9 -32°", "energy_above_the_lowest_ev": 0.000}
{"conformer": "2", "shape": "O1-S2-C4-C5 -75°; S2-C4-C5-F6 74°; O1-S2-C8-C9 -22°", "energy_above_the_lowest_ev": 0.077}
{"conformer": "3", "shape": "O1-S2-C4-C5 -180°; S2-C4-C5-F6 166°; O1-S2-C8-C9 -150°", "energy_above_the_lowest_ev": 0.092}
{"conformer": "4", "shape": "O1-S2-C4-C5 -163°; S2-C4-C5-F6 -45°; O1-S2-C8-C9 27°", "energy_above_the_lowest_ev": 0.133}

O=S(=O)(CC(F)F)c1nc(/C=C/n2cnnn2)no1:

{"conformer": "1", "shape": "O1-S2-C4-C5 -172°; S2-C4-C5-F6 -66°; O1-S2-C8-N9 -68°; N9-C10-C11-C12 -1°; C11-C12-N13-C14 179°", "energy_above_the_lowest_ev": 0.000}
{"conformer": "2", "shape": "O1-S2-C4-C5 173°; S2-C4-C5-F6 65°; O1-S2-C8-N9 64°; N9-C10-C11-C12 0°; C11-C12-N13-C14 -1°", "energy_above_the_lowest_ev": 0.022}
{"conformer": "3", "shape": "O1-S2-C4-C5 -42°; S2-C4-C5-F6 176°; O1-S2-C8-N9 -13°; N9-C10-C11-C12 1°; C11-C12-N13-C14 2°", "energy_above_the_lowest_ev": 0.040}
{"conformer": "4", "shape": "O1-S2-C4-C5 36°; S2-C4-C5-F6 -178°; O1-S2-C8-N9 -158°; N9-C10-C11-C12 -179°; C11-C12-N13-C14 -180°", "energy_above_the_lowest_ev": 0.064}
{"conformer": "5", "shape": "O1-S2-C4-C5 37°; S2-C4-C5-F6 -83°; O1-S2-C8-N9 -116°; N9-C10-C11-C12 -2°; C11-C12-N13-C14 179°", "energy_above_the_lowest_ev": 0.069}